**Tautomers (computed, isolated molecules, 298.15 K, ±0.011 to 0.04 eV)**

| tautomer A | tautomer B | ΔH (A to B) (eV) | ΔG (A to B) (eV) |
| --- | --- | --- | --- |
| O=C(CN[N+](=O)[O-])OC=C(O)O | O=C(O)COC(=O)CN[N+](=O)[O-] | -1.119 | -1.133 |
| O=[N+]([O-])NC=C(O)OC=C(O)O | O=C(O)COC(=O)CN[N+](=O)[O-] | -2.145 | -2.165 |
| O=C(O)COC(O)=CN[N+](=O)[O-] | O=C(O)COC(=O)CN[N+](=O)[O-] | -1.085 | -1.087 |
| CCC(Cl)C=C(O)O | CCC(Cl)CC(=O)O | -1.040 | -1.053 |
| ONC(O)=CCF | O=C(CCF)NO | -0.932 | -0.937 |
| ON=C(O)CCF | O=C(CCF)NO | -0.094 | -0.089 |
| O=NC(O)CCF | O=C(CCF)NO | -1.062 | -1.061 |
| COC(=O)C(=O)NN=c1cc(NC=C2CC2(Cl)C(C)=O)[nH]cn1 | COC(=O)C(=O)NNc1cc(N=CC2CC2(Cl)C(C)=O)ncn1 | -1.128 | -1.118 |
| COC(=O)C(=O)NNc1cc(=NC=C2CC2(Cl)C(C)=O)nc[nH]1 | COC(=O)C(=O)NNc1cc(N=CC2CC2(Cl)C(C)=O)ncn1 | -1.326 | -1.315 |
| COC(=O)C(O)N=Nc1cc(NC=C2CC2(Cl)C(C)=O)ncn1 | COC(=O)C(=O)NNc1cc(N=CC2CC2(Cl)C(C)=O)ncn1 | -1.476 | -1.452 |
| C=C(O)C1(Cl)CC1=CNc1cc(N=NC(O)=C(O)OC)ncn1 | COC(=O)C(=O)NNc1cc(N=CC2CC2(Cl)C(C)=O)ncn1 | -2.553 | -2.552 |
| C=CC=C(C(O)=CC#N)[N+](=O)[O-] | C=CC=C(C(=O)CC#N)[N+](=O)[O-] | -0.148 | -0.133 |
| N#CCC(=O)CC=C[N+](=O)[O-] | N#CCC(=O)C=CC[N+](=O)[O-] | -0.044 | -0.039 |
| N#CC=C(O)CC=C=[N+]([O-])O | N#CCC(=O)C=CC[N+](=O)[O-] | -1.811 | -1.788 |
| N#CCC(=O)C=CC=[N+]([O-])O | N#CCC(=O)C=CC[N+](=O)[O-] | -0.189 | -0.179 |
| N#CC=C(O)CC=C[N+](=O)[O-] | N#CCC(=O)C=CC[N+](=O)[O-] | -0.165 | -0.170 |
| C=C(O)Oc1cnc(C(C)=O)nc1 | CC(=O)Oc1cnc(C(C)=O)nc1 | -1.118 | -1.143 |
| C=C(O)c1ncc(OC(C)=O)cn1 | CC(=O)Oc1cnc(C(C)=O)nc1 | -0.176 | -0.214 |
| C=C(O)Oc1cnc(C(=C)O)nc1 | CC(=O)Oc1cnc(C(C)=O)nc1 | -1.312 | -1.375 |
| CC=C(O)Br | CCC(=O)Br | -0.853 | -0.817 |
| S=c1nc(C2CC2)cc[nH]1 | Sc1nccc(C2CC2)n1 | -0.259 | -0.263 |
| S=C1NC=CC(=C2CC2)N1 | Sc1nccc(C2CC2)n1 | -0.822 | -0.796 |
| SC1=NC(=C2CC2)C=CN1 | Sc1nccc(C2CC2)n1 | -1.430 | -1.356 |
| SC1=NC=CC(=C2CC2)N1 | Sc1nccc(C2CC2)n1 | -1.352 | -1.302 |
| C=C(O)c1ccc2ccc(F)nc2c1 | CC(=O)c1ccc2ccc(F)nc2c1 | -0.539 | -0.554 |
| COCN=C(O)C=CO | COCNC(=O)CC=O | -0.378 | -0.443 |
| COCNC(O)=CC=O | COCNC(=O)CC=O | -0.114 | -0.167 |
| COCNC(=O)C=CO | COCNC(=O)CC=O | 0.128 | 0.084 |
| COCN=C(O)CC=O | COCNC(=O)CC=O | -0.533 | -0.564 |
| COc1cc(C#N)[nH]n1 | COc1cc(C#N)n[nH]1 | 0.056 | 0.057 |